Reaction enthalpies from bond strengths (computed, gas phase, 298.15 K, bond dissociation enthalpies in kJ/mol, ±3 kJ/mol)

NCc1c(CO)cccc1Cc1ccccc1 + ClCl -> Cl + NCc1c(CO)cccc1Cc1cccc(Cl)c1; broken H-C in NCc1c(CO)cccc1Cc1ccccc1 464, Cl-Cl in ClCl 242; formed H-Cl in Cl 431, C-Cl in NCc1c(CO)cccc1Cc1cccc(Cl)c1 398; ΔH 706 - 829 = -123 kJ/mol